**Isomers, calculated (gas phase, 298.15 K, machine-learned potential, ±0.3 kcal/mol)**

C7H17NSSi:

| isomer | ΔH relative to the lowest isomer listed (kcal/mol) |
| --- | --- |
| C[Si](C)(C)[C@@H]1NCCCS1 | 0.0 |
| CN(/C=C/[Si](C)(C)C)CS | 13.8 |
| CN(/C=C/S)C[Si](C)(C)C | 20.9 |

C7H8BF3O3:

| isomer | ΔH relative to the lowest isomer listed (kcal/mol) |
| --- | --- |
| OB(O)/C=C/C=C/C=C\OC(F)(F)F | 0.0 |
| OB(O)/C=C/C=C/C=C/OC(F)(F)F | 0.3 |
| OB(O)/C=C/C=C\C=C/OC(F)(F)F | 1.3 |
| OB(O)/C=C/C=C\C=C\OC(F)(F)F | 1.7 |